Distorted molecules, calculated positions (Å), displacements from the relaxed shape (Å), forces (kcal/mol/Å, ±0.2) and work on the way back, half of force times distance (kcal/mol). Atoms in the order of the SMILES, hydrogens last

## O[C@@H](/C=C\[C@@H]1CO1)c1ccc(Cl)cc1

atom,x (Å),y (Å),z (Å),dx (Å),dy (Å),dz (Å),Fx (kcal/mol/Å),Fy (kcal/mol/Å),Fz (kcal/mol/Å),work (kcal/mol)
O1,-0.111,-0.329,-1.800,-0.099,0.001,0.006,85.7,-35.0,43.3,4.1
C2,-0.173,0.187,-0.494,-0.114,0.050,-0.026,108.3,-54.2,18.7,7.8
C3,-1.217,-0.468,0.244,0.050,-0.055,-0.014,-74.6,53.0,8.3,3.4
C4,-2.430,0.146,0.263,0.059,0.022,0.048,-1.2,-81.2,29.7,0.2
C5,-2.882,1.222,-0.529,-0.011,-0.094,0.051,25.5,116.4,-0.4,5.6
C6,-3.582,1.232,-1.747,0.005,0.068,0.102,-32.2,-65.5,-102.0,7.5
O7,-2.183,1.423,-1.982,0.018,-0.099,-0.149,-21.3,13.5,58.5,5.2
C8,1.273,-0.299,0.289,0.057,-0.040,0.054,-28.7,-2.3,-183.7,5.7
C9,1.509,0.063,1.529,0.103,-0.053,-0.036,-172.0,105.1,50.3,12.5
C10,2.455,-0.281,2.301,-0.107,-0.051,0.053,203.3,-58.3,21.4,8.8
C11,3.560,-0.954,1.590,0.023,0.014,0.004,-84.5,5.1,-6.8,0.9
Cl12,4.841,-1.431,2.526,-0.146,-0.023,0.096,42.5,-14.8,17.8,2.1
C13,3.380,-1.369,0.256,0.011,-0.016,-0.010,-9.6,43.0,11.3,0.5
C14,2.303,-0.915,-0.541,0.099,0.081,-0.134,-48.8,-22.3,75.9,8.4
H15,-0.797,0.014,-2.267,-0.050,-0.099,-0.022,-74.4,39.9,-45.4,-0.4
H16,-0.196,1.248,-0.443,-0.077,0.019,0.028,-3.8,20.3,-3.5,-0.3
H17,-1.069,-1.320,0.836,0.048,0.002,0.007,7.5,-24.1,12.1,-0.2
H18,-3.235,-0.347,0.839,0.058,-0.009,0.065,9.0,7.9,-4.4,-0.1
H19,-3.018,2.245,0.008,0.018,0.007,0.040,17.1,-38.6,-19.4,0.4
H20,-3.815,0.195,-2.180,-0.025,0.031,0.031,-7.4,33.7,17.8,-0.9
H21,-4.244,2.015,-2.201,0.006,0.068,-0.013,13.6,-11.8,27.6,0.5
H22,0.703,0.720,2.070,0.061,0.030,-0.005,24.4,-26.6,-28.3,-0.4
H23,2.799,0.090,3.250,0.086,0.027,-0.026,-21.0,2.0,10.5,1.0
H24,4.143,-1.883,-0.216,0.003,0.042,0.013,35.1,-26.5,-15.8,0.6
H25,2.053,-1.421,-1.485,-0.008,-0.136,-0.048,7.4,21.1,6.5,1.6

Sum of the work: 74.7 kcal/mol. Energy above the relaxed shape: 77.7 kcal/mol

## FC(F)(F)O[C@@H]1C[C@H]1/C=C\C1CCC1

atom,x (Å),y (Å),z (Å),dx (Å),dy (Å),dz (Å),Fx (kcal/mol/Å),Fy (kcal/mol/Å),Fz (kcal/mol/Å),work (kcal/mol)
F1,-2.831,-3.757,0.947,0.060,-0.003,0.020,2.7,-1.8,-28.6,0.2
C2,-2.221,-2.928,0.073,0.007,0.024,-0.042,21.3,-63.4,31.8,1.4
F3,-2.297,-1.770,0.640,0.004,-0.061,0.038,2.0,40.5,-7.0,1.4
F4,-2.857,-2.927,-1.108,-0.003,0.010,-0.041,15.0,-0.1,22.9,0.5
O5,-0.870,-3.396,0.000,0.098,0.007,-0.020,-106.8,-16.5,33.2,5.6
C6,-0.185,-2.610,-0.809,-0.042,0.069,0.064,87.9,-14.8,-86.5,5.1
C7,1.401,-2.767,-0.603,0.096,-0.027,-0.032,-95.5,33.7,33.6,5.6
C8,0.526,-1.468,-0.304,-0.018,-0.025,0.060,51.4,-5.3,-54.9,2.0
C9,0.798,-0.392,-1.224,0.045,-0.076,0.067,3.5,147.0,-49.2,7.2
C10,0.733,1.085,-0.935,0.049,0.100,0.053,13.0,-151.5,-84.9,9.5
C11,0.335,1.492,0.381,-0.047,-0.095,0.045,64.4,27.0,23.9,2.3
C12,-0.689,2.491,0.452,0.042,-0.174,0.037,-81.4,145.9,-28.8,14.9
C13,0.060,3.422,1.497,-0.076,-0.002,0.054,12.9,-38.0,28.6,-0.3
C14,1.281,2.658,0.929,-0.076,0.006,0.028,-16.4,-98.4,140.6,-2.3
H15,-0.453,-2.645,-1.907,0.030,0.065,-0.009,0.9,5.8,32.6,-0.1
H16,1.646,-3.294,0.294,0.056,-0.010,-0.021,7.2,-9.0,-0.4,-0.3
H17,1.948,-2.779,-1.482,-0.041,0.023,-0.077,26.2,-0.5,-26.6,-0.5
H18,0.459,-1.205,0.676,0.134,0.003,0.011,-9.1,8.6,58.9,0.3
H19,1.023,-0.604,-2.336,0.037,-0.011,-0.022,-6.7,-0.9,45.7,0.6
H20,0.959,1.772,-1.862,0.094,0.077,-0.074,-13.2,-26.4,54.3,3.6
H21,0.238,0.711,1.166,0.039,-0.115,0.073,1.9,9.2,-19.1,1.2
H22,-0.761,3.231,-0.500,0.034,0.018,0.025,10.6,-47.7,35.5,-0.2
H23,-1.729,2.335,0.658,-0.003,-0.005,-0.050,-12.9,-18.6,4.1,0.0
H24,0.148,4.539,1.503,-0.008,0.030,0.110,-14.8,-25.8,-7.2,0.7
H25,-0.126,3.026,2.558,-0.022,-0.094,0.097,2.4,19.0,-32.0,2.5
H26,2.055,2.232,1.682,-0.063,-0.086,0.079,-25.9,20.9,-22.4,1.0
H27,1.792,3.158,0.274,-0.045,-0.039,0.187,59.3,60.9,-98.1,11.7

Sum of the work: 73.7 kcal/mol. Energy above the relaxed shape: 76.0 kcal/mol

## CC(=O)N[C@@H]1CC[C@H](c2ccc(F)cc2)C1=O

atom,x (Å),y (Å),z (Å),dx (Å),dy (Å),dz (Å),Fx (kcal/mol/Å),Fy (kcal/mol/Å),Fz (kcal/mol/Å),work (kcal/mol)
C1,3.897,-0.786,2.800,0.036,-0.037,-0.016,-89.8,67.2,18.5,3.0
C2,3.404,-0.384,1.422,-0.024,0.014,0.007,7.7,-29.5,11.7,0.3
O3,4.149,0.116,0.624,-0.026,-0.016,0.013,21.4,22.0,-22.7,0.6
N4,2.124,-0.678,1.085,-0.006,-0.008,-0.025,3.1,-13.3,44.9,0.5
C5,1.669,-0.530,-0.219,0.021,-0.049,0.008,-61.3,65.5,11.6,2.2
C6,1.406,0.934,-0.686,0.015,-0.011,0.016,-40.8,-26.6,-0.5,0.2
C7,0.479,0.687,-1.929,-0.004,-0.029,-0.010,4.0,43.8,19.8,0.7
C8,-0.454,-0.386,-1.551,0.029,0.019,-0.051,-48.6,-46.4,29.9,1.9
C9,-1.851,0.029,-0.994,-0.026,-0.006,-0.035,49.0,2.0,-11.3,0.4
C10,-2.070,1.308,-0.542,-0.003,-0.026,-0.025,-37.8,29.7,25.0,0.6
C11,-3.315,1.693,0.036,-0.012,-0.001,0.023,22.7,-52.1,-32.8,0.5
C12,-4.313,0.720,0.080,-0.024,-0.013,-0.022,6.5,14.6,18.1,0.4
F13,-5.498,1.070,0.624,-0.012,-0.002,0.014,0.7,-3.2,-5.0,0.0
C14,-4.097,-0.590,-0.289,-0.010,-0.021,0.031,61.4,38.5,-24.8,1.1
C15,-2.835,-0.906,-0.859,0.014,0.004,-0.011,-43.9,-28.5,13.3,0.4
C16,0.289,-1.167,-0.388,-0.002,-0.026,0.009,54.2,115.3,-96.4,2.0
O17,-0.091,-2.037,0.238,0.030,0.008,-0.047,-58.4,-113.7,82.6,3.3
H18,3.188,-1.430,3.309,0.020,-0.009,-0.008,-1.0,-2.8,2.3,0.0
H19,4.817,-1.191,2.811,-0.031,0.011,0.041,71.4,-30.7,-8.9,1.5
H20,3.933,0.184,3.384,-0.005,0.014,-0.009,1.2,-24.9,-10.8,0.1
H21,1.606,-1.309,1.674,0.012,-0.015,-0.019,-1.6,-0.2,1.5,0.0
H22,2.303,-0.936,-0.904,-0.031,0.017,0.040,45.7,-31.3,-47.6,1.9
H23,0.861,1.503,0.092,-0.004,0.011,0.009,5.4,-9.1,-5.9,0.1
H24,2.298,1.437,-0.907,-0.015,-0.032,0.029,27.2,15.5,-9.0,0.6
H25,-0.051,1.593,-2.255,-0.016,-0.022,-0.011,5.2,-3.9,3.5,0.0
H26,1.047,0.369,-2.752,-0.043,-0.005,0.006,23.6,-8.4,-24.9,0.6
H27,-0.681,-1.137,-2.336,-0.022,-0.023,-0.027,8.6,10.7,5.8,0.3
H28,-1.319,2.075,-0.565,-0.024,-0.012,0.017,8.1,1.3,-4.3,0.1
H29,-3.488,2.676,0.347,0.011,-0.024,-0.006,-6.1,27.0,11.1,0.4
H30,-4.856,-1.274,-0.282,0.029,0.017,-0.046,-40.5,-38.5,6.1,1.1
H31,-2.682,-1.950,-1.146,-0.010,-0.024,0.026,2.6,9.9,-1.1,0.1

Sum of the work: 25.0 kcal/mol. Energy above the relaxed shape: 24.0 kcal/mol